# Enthalpies of isomers (computed, isolated molecules, 298.15 K)

## C6H7ClO2 (±1.7 kJ/mol)

{"isomer": "O=C=C(CCCl)[C@H]1CO1", "enthalpy_above_the_lowest_of_these_kj_per_mol": 127}
{"isomer": "C=CCC(=O)C(=O)CCl", "enthalpy_above_the_lowest_of_these_kj_per_mol": 27}
{"isomer": "C=CC(=O)CC(=O)CCl", "enthalpy_above_the_lowest_of_these_kj_per_mol": 0}

## C10H16OSi (±0.9 kJ/mol)

{"isomer": "C#CC/C=C\\C(=O)C[Si](C)(C)C", "enthalpy_above_the_lowest_of_these_kj_per_mol": 9}
{"isomer": "C#CC/C=C/C(=O)C[Si](C)(C)C", "enthalpy_above_the_lowest_of_these_kj_per_mol": 0}

## C13H18O2S (±1.1 kJ/mol)

{"isomer": "COc1ccc([C@H]2CC[C@H]([S@@](C)=O)C2)cc1", "enthalpy_above_the_lowest_of_these_kj_per_mol": 4}
{"isomer": "COc1ccc([C@H]2CC[C@@H]([S@@](C)=O)C2)cc1", "enthalpy_above_the_lowest_of_these_kj_per_mol": 4}
{"isomer": "COc1ccc([C@H]2CC[C@H]([S@](C)=O)C2)cc1", "enthalpy_above_the_lowest_of_these_kj_per_mol": 2}
{"isomer": "COc1ccc([C@H]2CC[C@@H]([S@](C)=O)C2)cc1", "enthalpy_above_the_lowest_of_these_kj_per_mol": 0}

## C11H23N3O4S (±3 kJ/mol)

{"isomer": "CN(C)[C@]1([C@H](O)S(C)(=O)=O)C[C@H]2[C@H](NO)CNC[C@H]21", "enthalpy_above_the_lowest_of_these_kj_per_mol": 69}
{"isomer": "CN[C@]1(OC)CCN(/C=N/O)CC[C@@H](S(C)(=O)=O)C1", "enthalpy_above_the_lowest_of_these_kj_per_mol": 0}

## C11H19NO (±1 kJ/mol)

{"isomer": "C=C[C@H](CN)C[C@H](C=C)CC(C)=O", "enthalpy_above_the_lowest_of_these_kj_per_mol": 1}
{"isomer": "C=C[C@@H](CC(C)=O)C[C@H](C=C)CN", "enthalpy_above_the_lowest_of_these_kj_per_mol": 0}

## C9H15N5O3S2 (±1.2 kJ/mol)

{"isomer": "O=S(=O)(Nc1cn[nH]n1)[C@H]1OCS[C@@H]2NCCC[C@H]21", "enthalpy_above_the_lowest_of_these_kj_per_mol": 12}
{"isomer": "O=S(=O)(Nc1cn[nH]n1)[C@H]1OCS[C@H]2NCCC[C@@H]12", "enthalpy_above_the_lowest_of_these_kj_per_mol": 12}
{"isomer": "O=S(=O)(Nc1cn[nH]n1)[C@H]1OCS[C@H]2NCCC[C@H]12", "enthalpy_above_the_lowest_of_these_kj_per_mol": 7}
{"isomer": "O=S(=O)(Nc1cn[nH]n1)[C@H]1OCS[C@@H]2NCCC[C@@H]21", "enthalpy_above_the_lowest_of_these_kj_per_mol": 0}

## C17H17N3O2 (±4 kJ/mol)

{"isomer": "ONc1ncccc1OCCNc1cccc2ccccc12", "enthalpy_above_the_lowest_of_these_kj_per_mol": 150}
{"isomer": "CC(=O)c1cnncc1/N=C/c1ccc2c(c1)CCCCO2", "enthalpy_above_the_lowest_of_these_kj_per_mol": 144}
{"isomer": "C[C@H](c1ncccc1O)c1c(CCO)ccc2nnccc12", "enthalpy_above_the_lowest_of_these_kj_per_mol": 80}
{"isomer": "O=C(Nc1ccccc1)[C@H]1CC[C@@H]2Oc3cnncc3[C@@H]2C1", "enthalpy_above_the_lowest_of_these_kj_per_mol": 43}
{"isomer": "CCOc1ncc(CO)cc1Nc1cccc2cnccc12", "enthalpy_above_the_lowest_of_these_kj_per_mol": 0}

## C12H18N3O2PS (±1.2 kJ/mol)

{"isomer": "CP(C)c1ncc(NC(=O)[C@]23CC[C@@H]2SCNC3)o1", "enthalpy_above_the_lowest_of_these_kj_per_mol": 20}
{"isomer": "CP(C)c1ncc(NC(=O)[C@]23CC[C@H]2SCNC3)o1", "enthalpy_above_the_lowest_of_these_kj_per_mol": 0}